# Reaction enthalpies from bond strengths, calculated (isolated molecules, 298.15 K, bond dissociation enthalpies in kcal/mol, ±0.6 kcal/mol)

C[Si](C)(C)CC(CO)B(O)O + Cl (hydrogen chloride) -> OCCl + C[Si](C)(C)CCB(O)O; broken C-C in C[Si](C)(C)CC(CO)B(O)O 77.4, Cl-H in Cl (hydrogen chloride) 103.0; formed C-Cl in OCCl 83.2, C-H in C[Si](C)(C)CCB(O)O 90.2; ΔH 180.4 - 173.4 = 7.0 kcal/mol

Cc1ccc(C(CO)CO)cc1 + CCl (chloromethane) -> C (methane) + OCC(CO)c1ccc(CCl)cc1; broken H-C in Cc1ccc(C(CO)CO)cc1 89.5, C-Cl in CCl (chloromethane) 83.6; formed H-C in C (methane) 104.7, C-Cl in OCC(CO)c1ccc(CCl)cc1 71.4; ΔH 173.1 - 176.1 = -3.0 kcal/mol